# Bond lengths and angles, calculated (isolated molecules, atoms numbered as in the SMILES, hydrogens last)

## COC(=O)C/C=C/c1cccs1

| bond | length (Å) |
| --- | --- |
| C1-O2 | 1.432 |
| O2-C3 | 1.343 |
| C3=O4 | 1.203 |
| C3-C5 | 1.509 |
| C5-C6 | 1.492 |
| C6=C7 | 1.337 |
| C7-C8 | 1.452 |
| C8:C9 | 1.373 |
| C9:C10 | 1.420 |
| C10:C11 | 1.365 |
| C11:S12 | 1.713 |
| S12:C8 | 1.725 |

| angle | value (degrees) |
| --- | --- |
| C1-O2-C3 | 114.4 |
| O2-C3-O4 | 123.6 |
| O2-C3-C5 | 110.7 |
| O4-C3-C5 | 125.7 |
| C3-C5-C6 | 112.7 |
| C5-C6-C7 | 123.1 |
| C6-C7-C8 | 126.0 |
| C7-C8-C9 | 126.4 |
| C7-C8-S12 | 123.1 |
| C9-C8-S12 | 110.5 |
| C8-C9-C10 | 113.2 |
| C9-C10-C11 | 112.2 |
| C10-C11-S12 | 111.8 |
| C11-S12-C8 | 92.2 |

## O=C(Cc1ccc[nH]1)c1nc[nH]n1

| bond | length (Å) |
| --- | --- |
| O1=C2 | 1.207 |
| C2-C3 | 1.516 |
| C3-C4 | 1.496 |
| C4:C5 | 1.376 |
| C5:C6 | 1.421 |
| C6:C7 | 1.373 |
| C7:N8 | 1.368 |
| C2-C9 | 1.495 |
| C9:N10 | 1.369 |
| N10:C11 | 1.316 |
| C11:N12 | 1.343 |
| N12:N13 | 1.342 |
| N8:C4 | 1.369 |
| N13:C9 | 1.324 |

| angle | value (degrees) |
| --- | --- |
| O1-C2-C3 | 122.8 |
| O1-C2-C9 | 120.4 |
| C3-C2-C9 | 116.9 |
| C2-C3-C4 | 112.3 |
| C3-C4-C5 | 130.3 |
| C3-C4-N8 | 122.1 |
| C5-C4-N8 | 107.6 |
| C4-C5-C6 | 107.4 |
| C5-C6-C7 | 107.2 |
| C6-C7-N8 | 107.9 |
| C7-N8-C4 | 109.9 |
| C2-C9-N10 | 123.6 |
| C2-C9-N13 | 122.0 |
| N10-C9-N13 | 114.4 |

## ON[C@@H]1CC[C@@H]2CCN[C@H]3CCCCS[C@H]3[C@@H]2CC1

| bond | length (Å) |
| --- | --- |
| O1-N2 | 1.439 |
| N2-C3 | 1.467 |
| C3-C4 | 1.526 |
| C4-C5 | 1.531 |
| C5-C6 | 1.535 |
| C6-C7 | 1.532 |
| C7-C8 | 1.525 |
| C8-N9 | 1.454 |
| N9-C10 | 1.458 |
| C10-C11 | 1.541 |
| C11-C12 | 1.529 |
| C12-C13 | 1.523 |
| C13-C14 | 1.521 |
| C14-S15 | 1.809 |
| S15-C16 | 1.828 |
| C16-C17 | 1.541 |
| C17-C18 | 1.538 |
| C18-C19 | 1.525 |
| C19-C3 | 1.523 |
| C17-C6 | 1.549 |
| C16-C10 | 1.553 |

| angle | value (degrees) |
| --- | --- |
| O1-N2-C3 | 108.1 |
| N2-C3-C4 | 106.3 |
| N2-C3-C19 | 108.5 |
| C4-C3-C19 | 112.6 |
| C3-C4-C5 | 115.2 |
| C4-C5-C6 | 117.6 |
| C5-C6-C7 | 110.9 |
| C5-C6-C17 | 118.0 |
| C7-C6-C17 | 112.4 |
| C6-C7-C8 | 116.3 |
| C7-C8-N9 | 116.6 |
| C8-N9-C10 | 115.9 |
| N9-C10-C11 | 110.4 |
| N9-C10-C16 | 116.9 |

## CN(C=O)CC(C)(C)C

| bond | length (Å) |
| --- | --- |
| C1-N2 | 1.447 |
| N2-C3 | 1.357 |
| C3=O4 | 1.215 |
| N2-C5 | 1.455 |
| C5-C6 | 1.535 |
| C6-C7 | 1.525 |
| C6-C8 | 1.526 |
| C6-C9 | 1.527 |

| angle | value (degrees) |
| --- | --- |
| C1-N2-C3 | 120.0 |
| C1-N2-C5 | 118.9 |
| C3-N2-C5 | 119.2 |
| N2-C3-O4 | 125.3 |
| N2-C5-C6 | 115.6 |
| C5-C6-C7 | 110.5 |
| C5-C6-C8 | 111.1 |
| C5-C6-C9 | 106.8 |
| C7-C6-C8 | 109.4 |
| C7-C6-C9 | 109.6 |
| C8-C6-C9 | 109.4 |

## CC(=O)Oc1cccc2cc([N+](=O)[O-])[nH]c12

| bond | length (Å) |
| --- | --- |
| C1-C2 | 1.497 |
| C2=O3 | 1.195 |
| C2-O4 | 1.372 |
| O4-C5 | 1.387 |
| C5:C6 | 1.375 |
| C6:C7 | 1.411 |
| C7:C8 | 1.379 |
| C8:C9 | 1.405 |
| C9:C10 | 1.429 |
| C10:C11 | 1.366 |
| C11-N12 | 1.428 |
| N12=O13 | 1.230 |
| N12-O14 | 1.221 |
| C11:N15 | 1.367 |
| N15:C16 | 1.366 |
| C16:C5 | 1.394 |
| C16:C9 | 1.412 |

| angle | value (degrees) |
| --- | --- |
| C1-C2-O3 | 126.6 |
| C1-C2-O4 | 109.6 |
| O3-C2-O4 | 123.8 |
| C2-O4-C5 | 118.8 |
| O4-C5-C6 | 124.8 |
| O4-C5-C16 | 116.6 |
| C6-C5-C16 | 118.5 |
| C5-C6-C7 | 120.2 |
| C6-C7-C8 | 121.9 |
| C7-C8-C9 | 118.5 |
| C8-C9-C10 | 134.0 |
| C8-C9-C16 | 119.2 |
| C10-C9-C16 | 106.8 |
| C9-C10-C11 | 105.4 |